Calculated enthalpies of homolysis of O=C(O)OCc1ccco1 (gas phase, 298.15 K, from a machine-learned potential, ±0.5 kcal/mol)

bond	radicals formed	enthalpy of homolysis (kcal/mol)
C-O	[O]C(=O)O + [CH2]c1ccco1	73.2
C-H	O=C(O)O[CH]c1ccco1 + [H]	86.7
C-O	O=[C]O + [O]Cc1ccco1	102.5
O-H	[O]C(=O)OCc1ccco1 + [H]	110.4
C-C	[CH2]OC(=O)O + [c]1ccco1	111.0
C-O	O=[C]OCc1ccco1 + [OH]	111.5
C-H	O=C(O)OCc1cc[c]o1 + [H]	119.8
C-H	O=C(O)OCc1c[c]co1 + [H]	120.1
C-H	O=C(O)OCc1[c]cco1 + [H]	120.8